## Acidities of COc1ccc(C(N)=O)nn1 (calculated, isolated molecules, 298.15 K, from a machine-learned potential, ±0.02 eV)

| ion formed | atom | deprotonation enthalpy (eV) |
| --- | --- | --- |
| COc1ccc(C([NH-])=O)nn1 | N | 15.558 |